Bond dissociation enthalpies (computed, gas phase, 298.15 K, ±2 kJ/mol)

CS(=O)(=O)c1cccc(NC(=O)CN)c1:

bond	radicals formed	bond dissociation enthalpy (kJ/mol)
C-S	methyl radical ([CH3]) + NCC(=O)Nc1cccc([S](=O)=O)c1	300
C-S	C[S](=O)=O + NCC(=O)Nc1c[c]ccc1	349
C-N	CS(=O)(=O)c1c[c]ccc1 + [NH]C(=O)CN	475
C-N	CS(=O)(=O)c1cccc([NH])c1 + NC[C]=O	364
C-C	CS(=O)(=O)c1cccc(N[C]=O)c1 + [CH2]N	352
C-N	[CH2]C(=O)Nc1cccc(S(C)(=O)=O)c1 + amino radical ([NH2])	358
C-H	[CH2]S(=O)(=O)c1cccc(NC(=O)CN)c1 + hydrogen atom ([H])	436
C-H	CS(=O)(=O)c1[c]ccc(NC(=O)CN)c1 + hydrogen atom ([H])	481
C-H	CS(=O)(=O)c1c[c]cc(NC(=O)CN)c1 + hydrogen atom ([H])	473
C-H	CS(=O)(=O)c1cc[c]c(NC(=O)CN)c1 + hydrogen atom ([H])	476
N-H	CS(=O)(=O)c1cccc([N]C(=O)CN)c1 + hydrogen atom ([H])	420
C-H	CS(=O)(=O)c1cccc(NC(=O)[CH]N)c1 + hydrogen atom ([H])	346
N-H	CS(=O)(=O)c1cccc(NC(=O)C[NH])c1 + hydrogen atom ([H])	419
C-H	CS(=O)(=O)c1[c]c(NC(=O)CN)ccc1 + hydrogen atom ([H])	479

C#CC1CC(S(C)(=O)=O)CCC1CN:

bond	radicals formed	bond dissociation enthalpy (kJ/mol)
C-C	[C]#C + CS(=O)(=O)C1C[CH]C(CN)CC1	524
C-S	C#CC1C[CH]CCC1CN + C[S](=O)=O	304
C-S	C#CC1CC([S](=O)=O)CCC1CN + methyl radical ([CH3])	298
C-C	C#CC1[CH]CCC(S(C)(=O)=O)C1 + [CH2]N	349
C-N	C#CC1CC(S(C)(=O)=O)CCC1[CH2] + amino radical ([NH2])	362
C-H	[C]#CC1CC(S(C)(=O)=O)CCC1CN + hydrogen atom ([H])	556
C-H	C#C[C]1CC(S(C)(=O)=O)CCC1CN + hydrogen atom ([H])	368
C-H	C#CC1[CH]C(S(C)(=O)=O)CCC1CN + hydrogen atom ([H])	423
C-H	C#CC1C[C](S(C)(=O)=O)CCC1CN + hydrogen atom ([H])	406
C-H	C#CC1CC(S([CH2])(=O)=O)CCC1CN + hydrogen atom ([H])	438
C-H	C#CC1CC(S(C)(=O)=O)[CH]CC1CN + hydrogen atom ([H])	415
C-H	C#CC1CC(S(C)(=O)=O)C[CH]C1CN + hydrogen atom ([H])	416
C-H	C#CC1CC(S(C)(=O)=O)CC[C]1CN + hydrogen atom ([H])	415
C-H	C#CC1CC(S(C)(=O)=O)CCC1[CH]N + hydrogen atom ([H])	391
N-H	C#CC1CC(S(C)(=O)=O)CCC1C[NH] + hydrogen atom ([H])	415

C[Si](C)(C)C(O)CCO:

bond	radicals formed	bond dissociation enthalpy (kJ/mol)
C-Si	methyl radical ([CH3]) + C[Si](C)C(O)CCO	390
C-Si	C[Si](C)C + O[CH]CCO	337
C-O	C[Si](C)(C)[CH]CCO + hydroxyl radical ([OH])	377
C-C	C[Si](C)(C)[CH]O + [CH2]CO	345
C-C	[CH2]C(O)[Si](C)(C)C + [CH2]O	357
C-O	[CH2]CC(O)[Si](C)(C)C + hydroxyl radical ([OH])	399
C-H	[CH2][Si](C)(C)C(O)CCO + hydrogen atom ([H])	423
C-H	C[Si](C)(C)[C](O)CCO + hydrogen atom ([H])	366
O-H	C[Si](C)(C)C([O])CCO + hydrogen atom ([H])	392
C-H	C[Si](C)(C)C(O)[CH]CO + hydrogen atom ([H])	409
C-H	C[Si](C)(C)C(O)C[CH]O + hydrogen atom ([H])	395
O-H	C[Si](C)(C)C(O)CC[O] + hydrogen atom ([H])	441